# Reaction energies, calculated (gas phase, 298.15 K, machine-learned potential, ±3 kJ/mol)

reaction: type; heat of reaction (kJ/mol); ΔG (kJ/mol)
O=C1CC(F)CN1C1CC=CCC1 → C=CN1CC(F)CC1=O + C=CC=C (1,3-butadiene): reverse of the Diels-Alder reaction with 1,3-butadiene; 151.3; 90.7
CC(O)N1CC(F)CC1=O → C=CN1CC(F)CC1=O + O (water): reverse of the addition of water to the C=C bond; 53.0; 6.0
CC(Cl)N1CC(O)CC1=O → C=CN1CC(O)CC1=O + Cl (hydrogen chloride): reverse of the addition of hydrogen chloride to the C=C bond; 60.2; 15.9
O=C1CC(O)CN1CCBr → C=CN1CC(O)CC1=O + Br (hydrogen bromide): reverse of the addition of hydrogen bromide to the C=C bond; 54.1; 9.9
CC (ethane) + O=CC1CNC(=O)C1 → CC(=O)C1CNC(=O)C1 + C (methane): reverse of the exchange of groups with methane; -42.0; -39.7
CC(=O)C1(Cl)CNC(=O)C1 + Cl (hydrogen chloride) → CC(=O)C1CNC(=O)C1 + ClCl (chlorine): reverse of the chlorination of a saturated carbon; 119.7; 116.6
CC(C)(Cl)C1CNC(=O)C1 + Cl (hydrogen chloride) → CC(C)C1CNC(=O)C1 + ClCl (chlorine): reverse of the chlorination of a saturated carbon; 137.7; 133.5
CC (ethane) + CCC1CNC(=O)C1 → CC(C)C1CNC(=O)C1 + C (methane): reverse of the exchange of groups with methane; -18.7; -13.7
CC(C)N1CC(Cl)CC1=O + Cl (hydrogen chloride) → CC(C)N1CCCC1=O + ClCl (chlorine): reverse of the chlorination of a saturated carbon; 124.0; 121.6
CC (ethane) + CCN1CCCC1=O → CC(C)N1CCCC1=O + C (methane): reverse of the exchange of groups with methane; -20.8; -15.4
CC1CC(=O)N(C#N)C1Cl + Cl (hydrogen chloride) → CC1CC(=O)N(C#N)C1 + ClCl (chlorine): reverse of the chlorination of a saturated carbon; 125.7; 122.8
CC1CC(=O)N(C(N)=O)C1 → CC1CC(=O)N(C#N)C1 + O (water): reverse of the addition of water to the C≡N bond; 157.9; 108.1
CC1CC(=O)N(C(N)Cl)C1 + Cl (hydrogen chloride) → CC1CC(=O)N(CN)C1 + ClCl (chlorine): reverse of the chlorination of a saturated carbon; 142.7; 137.7
CC1(Cl)CC(=O)N(CN)C1 + Cl (hydrogen chloride) → CC1CC(=O)N(CN)C1 + ClCl (chlorine): reverse of the chlorination of a saturated carbon; 130.9; 127.5
CC1CN(O)C(=O)C1Cl + Cl (hydrogen chloride) → CC1CC(=O)N(O)C1 + ClCl (chlorine): reverse of the chlorination of a saturated carbon; 110.5; 109.0
CC1(Cl)CC(=O)N(O)C1 + Cl (hydrogen chloride) → CC1CC(=O)N(O)C1 + ClCl (chlorine): reverse of the chlorination of a saturated carbon; 125.4; 122.4